Bond lengths and angles (computed, gas phase, atoms numbered as in the SMILES, hydrogens last)

**OB(O)c1cncs1**

bond	length (Å)
O1-B2	1.364
B2-O3	1.358
B2-C4	1.553
C4:C5	1.373
C5:N6	1.367
N6:C7	1.306
C7:S8	1.711
S8:C4	1.718

angle	value (degrees)
O1-B2-O3	118.7
O1-B2-C4	123.2
O3-B2-C4	118.1
B2-C4-C5	129.5
B2-C4-S8	122.7
C5-C4-S8	107.9
C4-C5-N6	117.3
C5-N6-C7	109.2
N6-C7-S8	115.5
C7-S8-C4	90.1

**OCCc1cncs1**

bond	length (Å)
O1-C2	1.413
C2-C3	1.527
C3-C4	1.495
C4:C5	1.366
C5:N6	1.374
N6:C7	1.300
C7:S8	1.722
S8:C4	1.721

angle	value (degrees)
O1-C2-C3	112.1
C2-C3-C4	111.7
C3-C4-C5	128.6
C3-C4-S8	122.7
C5-C4-S8	108.6
C4-C5-N6	116.6
C5-N6-C7	109.9
N6-C7-S8	115.3
C7-S8-C4	89.7